## Heats of reaction, computed (isolated molecules, 298.15 K, from a machine-learned potential, ±4 kJ/mol)

{"reaction": "COCOC(=O)c1cccc(-c2ccccc2)c1 + chlorine, ClCl -> COC(Cl)OC(=O)c1cccc(-c2ccccc2)c1 + hydrogen chloride, Cl", "delta_h_kj_per_mol": -131.7, "delta_g_kj_per_mol": -128.6}
{"reaction": "COCOC(=O)c1cccc(-c2ccccc2)c1 + chlorine, ClCl -> O=C(OCOCCl)c1cccc(-c2ccccc2)c1 + hydrogen chloride, Cl", "delta_h_kj_per_mol": -130.4, "delta_g_kj_per_mol": -125.6}
{"reaction": "COCOC(=O)c1cccc(-c2ccccc2)c1 + chlorine, ClCl -> COCOC(=O)c1cccc(-c2ccc(Cl)cc2)c1 + hydrogen chloride, Cl", "delta_h_kj_per_mol": -122.7, "delta_g_kj_per_mol": -120.1}
{"reaction": "COCOC(=O)c1cccc(-c2ccccc2)c1 + chlorine, ClCl -> COCOC(=O)c1cccc(-c2ccccc2)c1Cl + hydrogen chloride, Cl", "delta_h_kj_per_mol": -91.5, "delta_g_kj_per_mol": -88.2}
{"reaction": "C=CC=C(OC(F)(F)F)C(=O)Br + 1,3-butadiene, C=CC=C -> C=CC1CC=CCC1(OC(F)(F)F)C(=O)Br", "delta_h_kj_per_mol": -150.4, "delta_g_kj_per_mol": -86.2}
{"reaction": "C=CC=C(OC(F)(F)F)C(=O)Br + hydrogen chloride, Cl -> O=C(Br)C(=CCCCl)OC(F)(F)F", "delta_h_kj_per_mol": -44.4, "delta_g_kj_per_mol": 0.0}
{"reaction": "C=CC=C(OC(F)(F)F)C(=O)Br + hydrogen chloride, Cl -> C=CC=C(OC(F)(F)F)C(=O)Cl + hydrogen bromide, Br", "delta_h_kj_per_mol": 3.6, "delta_g_kj_per_mol": 3.2}
{"reaction": "C=CC=C(OC(F)(F)F)C(=O)Br + hydrogen bromide, Br -> O=C(Br)C(=CCCBr)OC(F)(F)F", "delta_h_kj_per_mol": -53.1, "delta_g_kj_per_mol": -7.7}
{"reaction": "CCc1cc2cccc(Cc3ccccc3)c2[nH]1 + chlorine, ClCl -> CCc1cc2cccc(C(Cl)c3ccccc3)c2[nH]1 + hydrogen chloride, Cl", "delta_h_kj_per_mol": -118.5, "delta_g_kj_per_mol": -115.3}
{"reaction": "CCc1cc2cccc(Cc3ccccc3)c2[nH]1 + chlorine, ClCl -> CCc1cc2ccc(Cl)c(Cc3ccccc3)c2[nH]1 + hydrogen chloride, Cl", "delta_h_kj_per_mol": -123.8, "delta_g_kj_per_mol": -121.3}
{"reaction": "CCc1cc2cccc(Cc3ccccc3)c2[nH]1 + chlorine, ClCl -> CCc1[nH]c2c(Cc3ccccc3)cccc2c1Cl + hydrogen chloride, Cl", "delta_h_kj_per_mol": -119.7, "delta_g_kj_per_mol": -117.4}
{"reaction": "CCc1cc2cccc(Cc3ccccc3)c2[nH]1 + nitric acid, O[N+](=O)[O-] -> CCc1cc2cc([N+](=O)[O-])cc(Cc3ccccc3)c2[nH]1 + water, O", "delta_h_kj_per_mol": -139.5, "delta_g_kj_per_mol": -132.4}